**Computed tautomers (gas phase, 298.15 K, ±1 to 4 kJ/mol)**

tautomer A                              tautomer B                          ΔH (A to B) (kJ/mol)  ΔG (A to B) (kJ/mol)
C=CC1CC(=C(N)O)CCC1CN                   C=CC1CC(C(N)=O)CCC1CN               -99.9                 -102.7
C=CC1CC(C(=N)O)CCC1CN                   C=CC1CC(C(N)=O)CCC1CN               -47.7                 -51.5
C=C(O)Oc1cocc1S                         CC(=O)Oc1cocc1S                     -104.0                -105.8
C=C(O)OC1=COCC1=S                       CC(=O)Oc1cocc1S                     -129.8                -134.0
CC(=O)OC1=COCC1=S                       CC(=O)Oc1cocc1S                     -23.7                 -23.4
OC=C1CO1                                formyloxirane, O=CC1CO1             -78.9                 -77.9
C=C(O)Nc1c(COc2cnc3ccnnc3c2)ccnc1O      CC(=O)Nc1c(COc2cnc3ccnnc3c2)ccnc1O  -112.9                -113.4
C=C(O)Nc1c(COc2cnc3ccnnc3c2)cc[nH]c1=O  CC(=O)Nc1c(COc2cnc3ccnnc3c2)ccnc1O  -95.5                 -97.2
CC(O)=Nc1c(COc2cnc3ccnnc3c2)cc[nH]c1=O  CC(=O)Nc1c(COc2cnc3ccnnc3c2)ccnc1O  -29.3                 -32.5
CC(=O)Nc1c(COc2cnc3ccnnc3c2)cc[nH]c1=O  CC(=O)Nc1c(COc2cnc3ccnnc3c2)ccnc1O  7.8                   9.0
CSC1COC(=[N+]([O-])O)C1                 CSC1COC([N+](=O)[O-])C1             -64.2                 -63.4
CSC1C=C([NH+]([O-])O)OC1                CSC1COC([N+](=O)[O-])C1             -155.5                -153.6
CC=C1N=c2ccc(C(N)=O)cc2=N1              C=Cc1nc2ccc(C(N)=O)cc2[nH]1         -95.6                 -94.9
C=CC1=Nc2cc(=C(N)O)ccc2=N1              C=Cc1nc2ccc(C(N)=O)cc2[nH]1         -140.0                -140.3
C=CC1=NC2=CC(C(=N)O)C=CC2=N1            C=Cc1nc2ccc(C(N)=O)cc2[nH]1         -188.6                -189.5
C=Cc1nc2cc(C(N)=O)ccc2[nH]1             C=Cc1nc2ccc(C(N)=O)cc2[nH]1         -0.6                  -0.6
CC(O)=Nc1cscc1C(C)(C)C                  CC(=O)Nc1cscc1C(C)(C)C              -34.6                 -37.4
C=C(O)Nc1cscc1C(C)(C)C                  CC(=O)Nc1cscc1C(C)(C)C              -100.4                -102.9
CC(N)(O)C=C(O)O                         CC(N)(O)CC(=O)O                     -90.9                 -91.3